# Electron affinities of radicals, calculated (isolated molecules, 298.15 K, ±2 kJ/mol)

radical: anion, electron affinity (kJ/mol)
[CH2]C(=O)OC(C)(C)CO: [CH2-]C(=O)OC(C)(C)CO, 212
CC(=O)OC(C)(C)C[O]: CC(=O)OC(C)(C)C[O-], 213